**Computed conformers (isolated molecules, atoms numbered as in the SMILES, hydrogens last, ±0.1 kcal/mol)**

Nc1scc(S[C@@]23CCC[C@@H](O)[C@H]2CCNC3)c1NO

conformer  shape                                                                                                                                                                                                                                                                        ΔE (kcal/mol)
1          H21-N1-C2-S3 -37°; C4-C5-S6-C7 -103°; C5-S6-C7-C8 32°; C10-C11-O12-H31 80°; C5-C18-N19-O20 -96°; S6 on C7 axial; C17 on C7 equatorial; O12 on C11 axial; C14 on C13 equatorial; S6 on C7 axial; C8 on C7 equatorial; C11 on C13 equatorial                                   0.00
2          H21-N1-C2-S3 60°; C4-C5-S6-C7 86°; C5-S6-C7-C8 58°; C10-C11-O12-H31 70°; C5-C18-N19-O20 -69°; S6 on C7 axial; C17 on C7 equatorial; O12 on C11 axial; C14 on C13 equatorial; S6 on C7 axial; C8 on C7 equatorial; C11 on C13 equatorial                                      0.25
3          H21-N1-C2-S3 70°; C4-C5-S6-C7 -80°; C5-S6-C7-C8 79°; C10-C11-O12-H31 -51°; C5-C18-N19-O20 66°; S6 on C7 axial; C17 on C7 equatorial; O12 on C11 axial; C14 on C13 equatorial; S6 on C7 axial; C8 on C7 equatorial; C11 on C13 equatorial                                     0.28
4          H21-N1-C2-S3 -66°; C4-C5-S6-C7 88°; C5-S6-C7-C8 64°; C10-C11-O12-H31 -59°; C5-C18-N19-O20 -66°; S6 on C7 axial; C17 on C7 equatorial; O12 on C11 axial; C14 on C13 equatorial; S6 on C7 axial; C8 on C7 equatorial; C11 on C13 equatorial                                    1.64
5          H21-N1-C2-S3 6°; C4-C5-S6-C7 -76°; C5-S6-C7-C8 77°; C10-C11-O12-H31 -51°; C5-C18-N19-O20 -102°; S6 on C7 axial; C17 on C7 equatorial; O12 on C11 axial; C14 on C13 equatorial; S6 on C7 axial; C8 on C7 equatorial; C11 on C13 equatorial; hydrogen bond O20-H···N16 1.87 Å  1.95

O=C(O)/C=C/C=N/C(F)F

conformer  shape                                                                    ΔE (kcal/mol)
1          O1-C2-O3-H11 0°; O1-C2-C4-C5 -179°; C4-C5-C6-N7 -180°; C6-N7-C8-F9 128°  0.00
2          O1-C2-O3-H11 0°; O1-C2-C4-C5 1°; C4-C5-C6-N7 -180°; C6-N7-C8-F9 59°      1.77
3          O1-C2-O3-H11 0°; O1-C2-C4-C5 -1°; C4-C5-C6-N7 -2°; C6-N7-C8-F9 -129°     1.83
4          O1-C2-O3-H11 0°; O1-C2-C4-C5 179°; C4-C5-C6-N7 180°; C6-N7-C8-F9 60°     1.93
5          O1-C2-O3-H11 0°; O1-C2-C4-C5 179°; C4-C5-C6-N7 0°; C6-N7-C8-F9 -129°     2.29

O=C(O)/C=C\C=N/C(F)F

conformer  shape                                                                    ΔE (kcal/mol)
1          O1-C2-O3-H11 0°; O1-C2-C4-C5 -6°; C4-C5-C6-N7 177°; C6-N7-C8-F9 63°      0.00
2          O1-C2-O3-H11 0°; O1-C2-C4-C5 178°; C4-C5-C6-N7 -180°; C6-N7-C8-F9 -179°  1.27

O=C(O)/C=C\C=N\C(F)F

conformer  shape                                                                    ΔE (kcal/mol)
1          O1-C2-O3-H11 0°; O1-C2-C4-C5 1°; C4-C5-C6-N7 -178°; C6-N7-C8-F9 131°     0.00
2          O1-C2-O3-H11 0°; O1-C2-C4-C5 -178°; C4-C5-C6-N7 -180°; C6-N7-C8-F9 129°  1.22
3          O1-C2-O3-H11 0°; O1-C2-C4-C5 -1°; C4-C5-C6-N7 180°; C6-N7-C8-F9 59°      2.04